# Conformers, calculated (isolated molecules, atoms numbered as in the SMILES, hydrogens last, ±0.1 kcal/mol)

## CCO[C@]12O[C@H](O)NC[C@H]1[C@@H](C(F)F)[C@@H]1CCC[C@H]12

| conformer | shape | ΔE (kcal/mol) |
| --- | --- | --- |
| 1 | C1-C2-O3-C4 169°; C2-O3-C4-O5 -67°; O5-C6-O7-H26 -43°; C10-C11-C12-F13 -68°; O3 on C4 axial; C19 on C4 equatorial; O7 on C6 axial; C11 on C10 axial; hydrogen bond O7-H···O3 2.02 Å | 0.00 |
| 2 | C1-C2-O3-C4 172°; C2-O3-C4-O5 -66°; O5-C6-O7-H26 -81°; C10-C11-C12-F13 -51° | 1.60 |
| 3 | C1-C2-O3-C4 -108°; C2-O3-C4-O5 -64°; O5-C6-O7-H26 -81°; C10-C11-C12-F13 -60° | 2.39 |
| 4 | C1-C2-O3-C4 168°; C2-O3-C4-O5 -64°; O5-C6-O7-H26 64°; C10-C11-C12-F13 -170° | 3.20 |
| 5 | C1-C2-O3-C4 70°; C2-O3-C4-O5 -82°; O5-C6-O7-H26 -77°; C10-C11-C12-F13 -178° | 3.34 |

## CCO[C@]12O[C@H](O)NC[C@@H]1[C@H](C(F)F)[C@H]1CCC[C@H]12

| conformer | shape | ΔE (kcal/mol) |
| --- | --- | --- |
| 1 | C1-C2-O3-C4 158°; C2-O3-C4-O5 -60°; O5-C6-O7-H26 35°; C10-C11-C12-F13 69° | 0.00 |
| 2 | C1-C2-O3-C4 159°; C2-O3-C4-O5 -56°; O5-C6-O7-H26 -68°; C10-C11-C12-F13 -175° | 1.31 |
| 3 | C1-C2-O3-C4 -118°; C2-O3-C4-O5 -66°; O5-C6-O7-H26 -59°; C10-C11-C12-F13 54°; O3 on C4 axial; C19 on C4 equatorial; O7 on C6 axial; C11 on C10 equatorial; hydrogen bond O7-H···O3 2.03 Å | 2.81 |
| 4 | C1-C2-O3-C4 -64°; C2-O3-C4-O5 -27°; O5-C6-O7-H26 -69°; C10-C11-C12-F13 -176° | 2.87 |

## CCO[C@]12OCC[C@H]1[C@H]1[C@H](NCC[C@H]1O)[C@@H]2C(=O)NC1CCC1

| conformer | shape | ΔE (kcal/mol) |
| --- | --- | --- |
| 1 | C1-C2-O3-C4 -161°; C2-O3-C4-O5 70°; C13-C14-O15-H42 -168°; C10-C16-C17-O18 3°; C16-C17-N19-C20 170°; C8 on C9 axial; C16 on C10 equatorial; O15 on C14 equatorial; hydrogen bond N11-H···O18 2.18 Å | 0.00 |
| 2 | C1-C2-O3-C4 -173°; C2-O3-C4-O5 -178°; C13-C14-O15-H42 53°; C10-C16-C17-O18 16°; C16-C17-N19-C20 178°; C8 on C9 axial; C16 on C10 equatorial; O15 on C14 equatorial; hydrogen bond N11-H···O18 2.20 Å; hydrogen bond N19-H···O3 2.27 Å | 2.46 |
| 3 | C1-C2-O3-C4 -173°; C2-O3-C4-O5 -47°; C13-C14-O15-H42 -168°; C10-C16-C17-O18 69°; C16-C17-N19-C20 169°; C8 on C9 axial; C16 on C10 equatorial; O15 on C14 equatorial; hydrogen bond N19-H···O3 1.99 Å | 2.60 |
| 4 | C1-C2-O3-C4 -179°; C2-O3-C4-O5 -50°; C13-C14-O15-H42 111°; C10-C16-C17-O18 -46°; C16-C17-N19-C20 179°; hydrogen bond N11-H···O18 2.26 Å; hydrogen bond O15-H···O18 1.81 Å | 2.65 |
| 5 | C1-C2-O3-C4 175°; C2-O3-C4-O5 52°; C13-C14-O15-H42 -57°; C10-C16-C17-O18 162°; C16-C17-N19-C20 -172°; C8 on C9 axial; C16 on C10 equatorial; O15 on C14 equatorial; hydrogen bond N11-H···O3 2.24 Å; hydrogen bond N19-H···N11 1.99 Å | 2.65 |